Geometry, computed (isolated molecules, Å, at the energy minimum):

O=C(O)CCC(O)(O)C1CCC1, C8H14O4:

26
C8H14O4
O 2.1766 1.8303 1.8612
C 2.3182 2.2210 0.7255
O 2.9111 3.3952 0.4570
C 1.8920 1.5200 -0.5281
C 1.3372 0.1146 -0.3462
C 0.0134 0.0025 0.4206
O -0.7296 1.1673 0.0982
O 0.1840 -0.0903 1.8063
C -0.7204 -1.2629 0.0151
C -2.1399 -1.5163 0.5659
C -2.5061 -2.1254 -0.8059
C -1.2933 -1.3838 -1.4122
H 3.1388 3.7889 1.3087
H 2.7599 1.5002 -1.1886
H 1.1533 2.1613 -1.0079
H 1.1798 -0.2934 -1.3456
H 2.0603 -0.5290 0.1545
H -1.4761 1.1827 0.7029
H 0.8492 0.5655 2.0615
H -0.0767 -2.1126 0.2482
H -2.6799 -0.5834 0.7316
H -2.2319 -2.1374 1.4522
H -3.4894 -1.9027 -1.2131
H -2.3543 -3.2035 -0.8115
H -0.6992 -1.9064 -2.1593
H -1.5769 -0.4026 -1.7910

Rotational constants (GHz): 2.490, 0.471, 0.439

CC(=O)NC1=C[C@H](C(F)F)C1, C7H9F2NO:

20
C7H9F2NO
C -0.4535 3.6397 0.4429
C -0.0844 2.3342 -0.2138
O 0.1542 2.2295 -1.3972
N -0.0607 1.2447 0.6271
C 0.2275 -0.0391 0.2005
C 0.5505 -0.6192 -0.9673
C 0.6615 -1.9921 -0.3325
C -0.3560 -2.9904 -0.7945
F -0.3123 -4.1094 -0.0166
F -0.0825 -3.3849 -2.0666
C 0.2925 -1.3012 1.0185
H -0.2353 3.6506 1.5088
H -1.5196 3.8141 0.3036
H 0.0884 4.4399 -0.0509
H -0.2604 1.3810 1.6014
H 0.6872 -0.2578 -1.9710
H 1.6464 -2.4596 -0.3499
H -1.3761 -2.6044 -0.7727
H 1.0799 -1.3405 1.7696
H -0.6473 -1.6350 1.4606

Rotational constants (GHz): 3.132, 0.462, 0.420

Cc1ccc([C@H](CC=O)CCCO)cc1, C13H18O2:

33
C13H18O2
C 2.1004 3.6364 2.2855
C 1.2654 2.5201 1.7255
C 1.6319 1.1864 1.9090
C 0.8776 0.1542 1.3663
C -0.2737 0.4188 0.6221
C -1.0990 -0.7009 0.0337
C -1.6696 -1.5935 1.1325
C -2.8159 -2.4607 0.6899
O -3.3501 -2.3969 -0.3907
C -0.3021 -1.5299 -0.9776
C 0.0939 -0.7318 -2.2097
C 0.9133 -1.5393 -3.1990
O 0.2456 -2.7083 -3.6523
C -0.6409 1.7499 0.4430
C 0.1148 2.7841 0.9869
H 2.5842 3.3380 3.2140
H 1.4926 4.5173 2.4845
H 2.8834 3.9258 1.5835
H 2.5171 0.9532 2.4872
H 1.1910 -0.8695 1.5296
H -1.9452 -0.2542 -0.4939
H -0.9007 -2.2449 1.5604
H -2.0432 -0.9960 1.9713
H -3.1786 -3.1800 1.4464
H -0.8936 -2.3922 -1.2833
H 0.5995 -1.9177 -0.4925
H 0.6738 0.1480 -1.9181
H -0.8086 -0.3597 -2.7064
H 1.2052 -0.9113 -4.0455
H 1.8259 -1.8971 -2.7228
H -0.5667 -2.4391 -4.0855
H -1.5315 1.9809 -0.1283
H -0.1962 3.8099 0.8345

Rotational constants (GHz): 0.791, 0.327, 0.259

C=C(C)C/C(=N/C)OC, C7H13NO:

22
C7H13NO
C -2.0965 0.8684 1.4872
C -0.8246 0.4945 1.3356
C -0.1974 -0.5802 2.1709
C 0.0803 1.1677 0.3295
C 0.7841 0.1842 -0.5672
N 2.0057 -0.0907 -0.3773
C 2.5977 -1.0967 -1.2473
O 0.0732 -0.4677 -1.5308
C -1.1955 0.0463 -1.9224
H -2.7303 0.4073 2.2320
H -2.5306 1.6495 0.8769
H 0.1322 -1.4141 1.5499
H 0.6924 -0.2010 2.6751
H -0.8962 -0.9531 2.9162
H 0.8760 1.6906 0.8587
H -0.4839 1.9009 -0.2464
H 2.4899 -0.8322 -2.3003
H 2.1205 -2.0683 -1.1068
H 3.6532 -1.1870 -1.0092
H -1.8981 0.0486 -1.0926
H -1.5530 -0.6194 -2.7010
H -1.0993 1.0524 -2.3304

Rotational constants (GHz): 2.329, 1.189, 0.914

C=C(C)C/C(=N\C)OC, C7H13NO:

22
C7H13NO
C 0.7593 0.1162 -1.7770
C 0.1622 -0.9452 -1.2352
C 0.1197 -2.2783 -1.9202
C -0.5278 -0.9140 0.1068
C -0.5115 0.4267 0.7862
N 0.4220 0.9875 1.4307
C 1.6953 0.3142 1.5776
O -1.6967 1.0536 0.6107
C -1.7903 2.3583 1.1742
H 0.7868 1.0729 -1.2740
H 1.2320 0.0460 -2.7468
H 0.5926 -3.0447 -1.3030
H -0.9120 -2.5936 -2.0853
H 0.6291 -2.2457 -2.8804
H -0.0695 -1.6636 0.7559
H -1.5691 -1.2115 -0.0242
H 2.4532 0.8608 1.0165
H 1.9872 0.3383 2.6262
H 1.7083 -0.7222 1.2333
H -1.6318 2.3241 2.2497
H -2.7934 2.7008 0.9429
H -1.0457 3.0192 0.7356

Rotational constants (GHz): 2.382, 1.076, 0.896

O=C(CF)C(=O)CBr, C4H4BrFO2:

12
C4H4BrFO2
O 0.0660 1.7441 0.0871
C 0.4379 0.6257 -0.1562
C 1.8691 0.2488 -0.4522
F 2.6696 1.3532 -0.3966
C -0.5626 -0.5326 -0.2347
O -0.2586 -1.5498 -0.8126
C -1.8962 -0.3108 0.4174
Br -1.5960 -0.5177 2.3257
H 1.9329 -0.2067 -1.4402
H 2.2028 -0.4844 0.2847
H -2.6045 -1.0690 0.1084
H -2.2604 0.6992 0.2693

Rotational constants (GHz): 2.573, 0.683, 0.617